Bond lengths and angles (calculated, gas phase, atoms numbered as in the SMILES, hydrogens last)

O[C@H]1CCCCC[C@@H]1SC[C@@H]1C[C@H](OC(F)(F)F)C1:

bond: length (Å)
O1-C2: 1.416
C2-C3: 1.522
C3-C4: 1.528
C4-C5: 1.530
C5-C6: 1.529
C6-C7: 1.532
C7-C8: 1.528
C8-S9: 1.826
S9-C10: 1.811
C10-C11: 1.511
C11-C12: 1.549
C12-C13: 1.525
C13-O14: 1.432
O14-C15: 1.337
C15-F16: 1.320
C15-F17: 1.339
C15-F18: 1.340
C13-C19: 1.534
C8-C2: 1.529
C19-C11: 1.547

angle: value (degrees)
O1-C2-C3: 106.6
O1-C2-C8: 110.2
C3-C2-C8: 114.7
C2-C3-C4: 113.2
C3-C4-C5: 115.2
C4-C5-C6: 115.2
C5-C6-C7: 115.1
C6-C7-C8: 112.8
C7-C8-S9: 112.2
C7-C8-C2: 115.8
S9-C8-C2: 110.1
C8-S9-C10: 101.9
S9-C10-C11: 108.9
C10-C11-C12: 117.1

O[C@H]1CCCCC[C@@H]1SC[C@@H]1C[C@@H](OC(F)(F)F)C1:

bond: length (Å)
O1-C2: 1.419
C2-C3: 1.521
C3-C4: 1.528
C4-C5: 1.529
C5-C6: 1.530
C6-C7: 1.531
C7-C8: 1.527
C8-S9: 1.827
S9-C10: 1.810
C10-C11: 1.511
C11-C12: 1.549
C12-C13: 1.539
C13-O14: 1.441
O14-C15: 1.336
C15-F16: 1.340
C15-F17: 1.321
C15-F18: 1.339
C13-C19: 1.532
C8-C2: 1.530
C19-C11: 1.549

angle: value (degrees)
O1-C2-C3: 106.3
O1-C2-C8: 109.8
C3-C2-C8: 115.0
C2-C3-C4: 113.4
C3-C4-C5: 114.8
C4-C5-C6: 114.9
C5-C6-C7: 114.9
C6-C7-C8: 112.9
C7-C8-S9: 110.9
C7-C8-C2: 116.3
S9-C8-C2: 106.1
C8-S9-C10: 101.7
S9-C10-C11: 114.9
C10-C11-C12: 120.1

C=C(O)/C=C\c1ccc(C)cc1:

bond: length (Å)
C1=C2: 1.341
C2-O3: 1.362
C2-C4: 1.462
C4=C5: 1.345
C5-C6: 1.475
C6:C7: 1.400
C7:C8: 1.387
C8:C9: 1.396
C9-C10: 1.502
C9:C11: 1.393
C11:C12: 1.391
C12:C6: 1.398

angle: value (degrees)
C1-C2-O3: 118.6
C1-C2-C4: 120.8
O3-C2-C4: 120.5
C2-C4-C5: 129.9
C4-C5-C6: 128.8
C5-C6-C7: 119.8
C5-C6-C12: 122.0
C7-C6-C12: 118.1
C6-C7-C8: 120.9
C7-C8-C9: 121.1
C8-C9-C10: 120.8
C8-C9-C11: 118.1
C10-C9-C11: 121.1
C9-C11-C12: 121.1

O=C(c1cnc[nH]1)C1CNCCCNC1:

bond: length (Å)
O1=C2: 1.223
C2-C3: 1.458
C3:C4: 1.378
C4:N5: 1.367
N5:C6: 1.320
C6:N7: 1.348
C2-C8: 1.510
C8-C9: 1.531
C9-N10: 1.465
N10-C11: 1.465
C11-C12: 1.521
C12-C13: 1.528
C13-N14: 1.459
N14-C15: 1.460
N7:C3: 1.374
C15-C8: 1.543

angle: value (degrees)
O1-C2-C3: 119.7
O1-C2-C8: 122.2
C3-C2-C8: 118.1
C2-C3-C4: 134.9
C2-C3-N7: 120.2
C4-C3-N7: 104.9
C3-C4-N5: 110.7
C4-N5-C6: 104.9
N5-C6-N7: 112.1
C6-N7-C3: 107.4
C2-C8-C9: 110.0
C2-C8-C15: 107.9
C9-C8-C15: 115.5
C8-C9-N10: 112.2

CC(=O)Nc1ccc(N(C)c2ccccc2/C=N\c2conn2)s1:

bond: length (Å)
C1-C2: 1.506
C2=O3: 1.219
C2-N4: 1.361
N4-C5: 1.398
C5:C6: 1.362
C6:C7: 1.422
C7:C8: 1.369
C8-N9: 1.388
N9-C10: 1.450
N9-C11: 1.406
C11:C12: 1.397
C12:C13: 1.386
C13:C14: 1.393
C14:C15: 1.385
C15:C16: 1.398
C16-C17: 1.479
C17=N18: 1.280
N18-C19: 1.388
C19:C20: 1.357
C20:O21: 1.332
O21:N22: 1.425
N22:N23: 1.255
C8:S24: 1.745
S24:C5: 1.731
C16:C11: 1.404
N23:C19: 1.383

angle: value (degrees)
C1-C2-O3: 122.7
C1-C2-N4: 115.5
O3-C2-N4: 121.8
C2-N4-C5: 125.0
N4-C5-C6: 125.6
N4-C5-S24: 122.2
C6-C5-S24: 112.2
C5-C6-C7: 113.0
C6-C7-C8: 112.2
C7-C8-N9: 129.4
C7-C8-S24: 111.9
N9-C8-S24: 118.6
C8-N9-C10: 118.3
C8-N9-C11: 121.3

CC(=O)Nc1cc(C(N)=O)oc1N(C(N)=O)C(=O)CC(=O)O:

bond: length (Å)
C1-C2: 1.501
C2=O3: 1.221
C2-N4: 1.365
N4-C5: 1.405
C5:C6: 1.425
C6:C7: 1.358
C7-C8: 1.475
C8-N9: 1.354
C8=O10: 1.216
C7:O11: 1.368
O11:C12: 1.352
C12-N13: 1.393
N13-C14: 1.433
C14-N15: 1.349
C14=O16: 1.211
N13-C17: 1.403
C17=O18: 1.209
C17-C19: 1.509
C19-C20: 1.505
C20=O21: 1.205
C20-O22: 1.338
C12:C5: 1.358

angle: value (degrees)
C1-C2-O3: 122.4
C1-C2-N4: 115.7
O3-C2-N4: 121.8
C2-N4-C5: 121.0
N4-C5-C6: 128.8
N4-C5-C12: 124.6
C6-C5-C12: 106.6
C5-C6-C7: 105.6
C6-C7-C8: 130.6
C6-C7-O11: 110.8
C8-C7-O11: 118.6
C7-C8-N9: 115.1
C7-C8-O10: 120.7
N9-C8-O10: 124.2